# Isomers of C6H10O2, calculated (isolated molecules, 298.15 K, ±0.8 kJ/mol)

isomer              relative enthalpy (kJ/mol)
OCC/C=C/[C@@H]1CO1  0.0
OCC/C=C\[C@@H]1CO1  2.2